Bond dissociation enthalpies, computed (gas phase, 298.15 K, machine-learned potential, ±2 kJ/mol)

**N#CCC1CCC(CF)C1**

bond: radicals formed; bond dissociation enthalpy (kJ/mol)
C-C: [CH2]C#N + FCC1C[CH]CC1; 338.2
C-C: N#CCC1C[CH]CC1 + [CH2]F; 372.0
C-H: N#C[CH]C1CCC(CF)C1 + [H] (hydrogen atom); 388.9
C-H: N#CCC1CC[C](CF)C1 + [H] (hydrogen atom); 401.4
C-H: N#CC[C]1CCC(CF)C1 + [H] (hydrogen atom); 403.9
C-H: N#CCC1[CH]CC(CF)C1 + [H] (hydrogen atom); 406.3
C-H: N#CCC1[CH]C(CF)CC1 + [H] (hydrogen atom); 408.2
C-H: N#CCC1C[CH]C(CF)C1 + [H] (hydrogen atom); 408.3
C-H: N#CCC1CCC([CH]F)C1 + [H] (hydrogen atom); 416.5
C-F: [CH2]C1CCC(CC#N)C1 + [F] (fluorine atom); 473.1
C-C: [C]#N + [CH2]C1CCC(CF)C1; 508.5

**NCc1nc2ccc(C3CC3)cc2[nH]1**

C-N: [NH2] (amino radical) + [CH2]c1nc2ccc(C3CC3)cc2[nH]1; 313.6
C-H: N[CH]c1nc2ccc(C3CC3)cc2[nH]1 + [H] (hydrogen atom); 349.4
C-H: NCc1nc2ccc([C]3CC3)cc2[nH]1 + [H] (hydrogen atom); 405.3
N-H: NCC1=Nc2ccc(C3CC3)cc2[N]1 + [H] (hydrogen atom); 405.5
N-H: [NH]Cc1nc2ccc(C3CC3)cc2[nH]1 + [H] (hydrogen atom); 419.9
C-C: [CH2]N + [c]1nc2ccc(C3CC3)cc2[nH]1; 431.3
C-H: NCc1nc2ccc(C3[CH]C3)cc2[nH]1 + [H] (hydrogen atom); 451.1
C-C: NCc1nc2cc[c]cc2[nH]1 + [CH]1CC1; 469.8
C-H: NCc1nc2ccc(C3CC3)[c]c2[nH]1 + [H] (hydrogen atom); 472.6
C-H: NCc1nc2c[c]c(C3CC3)cc2[nH]1 + [H] (hydrogen atom); 472.8
C-H: NCc1nc2[c]cc(C3CC3)cc2[nH]1 + [H] (hydrogen atom); 476.9

**[SiH3]C=CC1CCC1**

C-H: [SiH3]C=C[C]1CCC1 + [H] (hydrogen atom); 350.3
Si-H: [SiH2]C=CC1CCC1 + [H] (hydrogen atom); 380.5
C-Si: [SiH3] + [CH]=CC1CCC1; 408.9
C-C: [CH]=C[SiH3] + [CH]1CCC1; 417.4
C-H: [SiH3]C=CC1C[CH]C1 + [H] (hydrogen atom); 419.6
C-H: [SiH3]C=CC1[CH]CC1 + [H] (hydrogen atom); 420.9
C-H: [SiH3][C]=CC1CCC1 + [H] (hydrogen atom); 432.9
C-H: [SiH3]C=[C]C1CCC1 + [H] (hydrogen atom); 445.0

**CC(=O)c1nc(OC(F)(F)F)c(C)c(C(F)(F)C#N)n1**

C-C: [CH3] (methyl radical) + Cc1c(OC(F)(F)F)nc([C]=O)nc1C(F)(F)C#N; 370.2
C-H: [CH2]c1c(OC(F)(F)F)nc(C(C)=O)nc1C(F)(F)C#N + [H] (hydrogen atom); 375.3
C-O: CC(=O)c1nc([O])c(C)c(C(F)(F)C#N)n1 + F[C](F)F; 383.1
C-C: C[C]=O (acetyl radical) + Cc1c(OC(F)(F)F)n[c]nc1C(F)(F)C#N; 390.7
C-C: CC(=O)c1n[c]c(C)c(OC(F)(F)F)n1 + N#C[C](F)F; 391.0
C-H: [CH2]C(=O)c1nc(OC(F)(F)F)c(C)c(C(F)(F)C#N)n1 + [H] (hydrogen atom); 403.6
C-F: CC(=O)c1nc(OC(F)(F)F)c(C)c([C](F)C#N)n1 + [F] (fluorine atom); 413.9
C-C: CC(=O)c1nc(OC(F)(F)F)c(C)c([C](F)F)n1 + [C]#N; 434.9
C-O: CC(=O)c1n[c]c(C)c(C(F)(F)C#N)n1 + [O]C(F)(F)F; 456.0
C-C: CC(=O)c1nc(OC(F)(F)F)[c]c(C(F)(F)C#N)n1 + [CH3] (methyl radical); 458.9
C-F: CC(=O)c1nc(O[C](F)F)c(C)c(C(F)(F)C#N)n1 + [F] (fluorine atom); 528.8

**C#CCC(C=C)SC#N**

C-S: C#CC[CH]C=C + N#C[S]; 238.6
C-C: C#C[CH2] + C=C[CH]SC#N; 262.6
C-H: C#CC[C](C=C)SC#N + [H] (hydrogen atom); 354.5
C-H: C#C[CH]C(C=C)SC#N + [H] (hydrogen atom); 372.3
C-C: C#CC[CH]SC#N + [CH]=C (vinyl radical); 409.2
C-S: C#CCC([S])C=C + [C]#N; 427.9
C-H: C#CCC([C]=C)SC#N + [H] (hydrogen atom); 459.0
C-H: [CH]=CC(CC#C)SC#N + [H] (hydrogen atom); 465.7
C-C: [C]#C + [CH2]C(C=C)SC#N; 517.1
C-H: [C]#CCC(C=C)SC#N + [H] (hydrogen atom); 560.1

**O=CCNS(=O)(=O)CS**

C-S: O=CCN[S](=O)=O + [CH2]S; 284.8
N-S: [NH]CC=O + O=[S](=O)CS; 317.5
C-S: [CH2]S(=O)(=O)NCC=O + [SH] (sulfanyl radical); 320.3
C-C: [CH]=O (formyl radical) + [CH2]NS(=O)(=O)CS; 327.6
C-H: O=C[CH]NS(=O)(=O)CS + [H] (hydrogen atom); 341.0
C-N: [CH2]C=O + [NH]S(=O)(=O)CS; 347.4
S-H: O=CCNS(=O)(=O)C[S] + [H] (hydrogen atom); 370.1
C-H: O=[C]CNS(=O)(=O)CS + [H] (hydrogen atom); 377.7
C-H: O=CCNS(=O)(=O)[CH]S + [H] (hydrogen atom); 387.2
N-H: O=CC[N]S(=O)(=O)CS + [H] (hydrogen atom); 441.2